**Bond dissociation enthalpy by substituent (computed, gas phase, 298.15 K, ±0.6 kcal/mol)**

substituent: molecule, product, bond dissociation enthalpy (kcal/mol)
bromo: NC(=O)c1cccc(S(=O)(=O)NCBr)c1, NC(=O)c1c[c]cc(S(=O)(=O)NCBr)c1 + [H], 113.5
carboxy: NC(=O)c1cccc(S(=O)(=O)NCC(=O)O)c1, NC(=O)c1c[c]cc(S(=O)(=O)NCC(=O)O)c1 + [H], 113.3
acetyl: CC(=O)CNS(=O)(=O)c1cccc(C(N)=O)c1, CC(=O)CNS(=O)(=O)c1c[c]cc(C(N)=O)c1 + [H], 113.4
methoxycarbonyl: COC(=O)CNS(=O)(=O)c1cccc(C(N)=O)c1, COC(=O)CNS(=O)(=O)c1c[c]cc(C(N)=O)c1 + [H], 113.5
methyl: CCNS(=O)(=O)c1cccc(C(N)=O)c1, CCNS(=O)(=O)c1c[c]cc(C(N)=O)c1 + [H], 113.3
ethynyl: C#CCNS(=O)(=O)c1cccc(C(N)=O)c1, C#CCNS(=O)(=O)c1c[c]cc(C(N)=O)c1 + [H], 113.3
tert-butyl: CC(C)(C)CNS(=O)(=O)c1cccc(C(N)=O)c1, CC(C)(C)CNS(=O)(=O)c1c[c]cc(C(N)=O)c1 + [H], 113.3
dimethylamino: CN(C)CNS(=O)(=O)c1cccc(C(N)=O)c1, CN(C)CNS(=O)(=O)c1c[c]cc(C(N)=O)c1 + [H], 113.3
aminomethyl: NCCNS(=O)(=O)c1cccc(C(N)=O)c1, NCCNS(=O)(=O)c1c[c]cc(C(N)=O)c1 + [H], 113.2
acetamido: CC(=O)NCNS(=O)(=O)c1cccc(C(N)=O)c1, CC(=O)NCNS(=O)(=O)c1c[c]cc(C(N)=O)c1 + [H], 113.3
chloro: NC(=O)c1cccc(S(=O)(=O)NCCl)c1, NC(=O)c1c[c]cc(S(=O)(=O)NCCl)c1 + [H], 113.5
methylthio: CSCNS(=O)(=O)c1cccc(C(N)=O)c1, CSCNS(=O)(=O)c1c[c]cc(C(N)=O)c1 + [H], 113.4
cyano: N#CCNS(=O)(=O)c1cccc(C(N)=O)c1, N#CCNS(=O)(=O)c1c[c]cc(C(N)=O)c1 + [H], 113.4
carbamoyl: NC(=O)CNS(=O)(=O)c1cccc(C(N)=O)c1, NC(=O)CNS(=O)(=O)c1c[c]cc(C(N)=O)c1 + [H], 113.2
H: CNS(=O)(=O)c1cccc(C(N)=O)c1, CNS(=O)(=O)c1c[c]cc(C(N)=O)c1 + [H], 113.3
nitro: NC(=O)c1cccc(S(=O)(=O)NC[N+](=O)[O-])c1, NC(=O)c1c[c]cc(S(=O)(=O)NC[N+](=O)[O-])c1 + [H], 113.5
methylsulfonyl: CS(=O)(=O)CNS(=O)(=O)c1cccc(C(N)=O)c1, CS(=O)(=O)CNS(=O)(=O)c1c[c]cc(C(N)=O)c1 + [H], 113.4
amino: NCNS(=O)(=O)c1cccc(C(N)=O)c1, NCNS(=O)(=O)c1c[c]cc(C(N)=O)c1 + [H], 113.4
mercapto: NC(=O)c1cccc(S(=O)(=O)NCS)c1, NC(=O)c1c[c]cc(S(=O)(=O)NCS)c1 + [H], 113.4
trifluoromethyl: NC(=O)c1cccc(S(=O)(=O)NCC(F)(F)F)c1, NC(=O)c1c[c]cc(S(=O)(=O)NCC(F)(F)F)c1 + [H], 113.5
hydroxymethyl: NC(=O)c1cccc(S(=O)(=O)NCCO)c1, NC(=O)c1c[c]cc(S(=O)(=O)NCCO)c1 + [H], 112.9
methoxy: COCNS(=O)(=O)c1cccc(C(N)=O)c1, COCNS(=O)(=O)c1c[c]cc(C(N)=O)c1 + [H], 113.3
fluoro: NC(=O)c1cccc(S(=O)(=O)NCF)c1, NC(=O)c1c[c]cc(S(=O)(=O)NCF)c1 + [H], 113.5
hydroxy: NC(=O)c1cccc(S(=O)(=O)NCO)c1, NC(=O)c1c[c]cc(S(=O)(=O)NCO)c1 + [H], 113.5
ethyl: CCCNS(=O)(=O)c1cccc(C(N)=O)c1, CCCNS(=O)(=O)c1c[c]cc(C(N)=O)c1 + [H], 113.3
cyclopropyl: NC(=O)c1cccc(S(=O)(=O)NCC2CC2)c1, NC(=O)c1c[c]cc(S(=O)(=O)NCC2CC2)c1 + [H], 113.3
vinyl: C=CCNS(=O)(=O)c1cccc(C(N)=O)c1, C=CCNS(=O)(=O)c1c[c]cc(C(N)=O)c1 + [H], 112.9
acetoxy: CC(=O)OCNS(=O)(=O)c1cccc(C(N)=O)c1, CC(=O)OCNS(=O)(=O)c1c[c]cc(C(N)=O)c1 + [H], 113.5
formyl: NC(=O)c1cccc(S(=O)(=O)NCC=O)c1, NC(=O)c1c[c]cc(S(=O)(=O)NCC=O)c1 + [H], 113.4
isopropyl: CC(C)CNS(=O)(=O)c1cccc(C(N)=O)c1, CC(C)CNS(=O)(=O)c1c[c]cc(C(N)=O)c1 + [H], 113.3

chloro: O=S(=O)(NCCl)c1cccc(Br)c1, O=S(=O)([N]CCl)c1cccc(Br)c1 + [H], 105.4
methoxycarbonyl: COC(=O)CNS(=O)(=O)c1cccc(Br)c1, COC(=O)C[N]S(=O)(=O)c1cccc(Br)c1 + [H], 106.1
formyl: O=CCNS(=O)(=O)c1cccc(Br)c1, O=CC[N]S(=O)(=O)c1cccc(Br)c1 + [H], 104.8
acetoxy: CC(=O)OCNS(=O)(=O)c1cccc(Br)c1, CC(=O)OC[N]S(=O)(=O)c1cccc(Br)c1 + [H], 107.8
fluoro: O=S(=O)(NCF)c1cccc(Br)c1, O=S(=O)([N]CF)c1cccc(Br)c1 + [H], 105.4
aminomethyl: NCCNS(=O)(=O)c1cccc(Br)c1, NCC[N]S(=O)(=O)c1cccc(Br)c1 + [H], 102.9
methoxy: COCNS(=O)(=O)c1cccc(Br)c1, COC[N]S(=O)(=O)c1cccc(Br)c1 + [H], 103.7
methyl: CCNS(=O)(=O)c1cccc(Br)c1, CC[N]S(=O)(=O)c1cccc(Br)c1 + [H], 101.1
phenyl: O=S(=O)(NCc1ccccc1)c1cccc(Br)c1, O=S(=O)([N]Cc1ccccc1)c1cccc(Br)c1 + [H], 103.4
hydroxy: O=S(=O)(NCO)c1cccc(Br)c1, O=S(=O)([N]CO)c1cccc(Br)c1 + [H], 105.3
vinyl: C=CCNS(=O)(=O)c1cccc(Br)c1, C=CC[N]S(=O)(=O)c1cccc(Br)c1 + [H], 101.8
acetyl: CC(=O)CNS(=O)(=O)c1cccc(Br)c1, CC(=O)C[N]S(=O)(=O)c1cccc(Br)c1 + [H], 103.7
cyclopropyl: O=S(=O)(NCC1CC1)c1cccc(Br)c1, O=S(=O)([N]CC1CC1)c1cccc(Br)c1 + [H], 102.1
carbamoyl: NC(=O)CNS(=O)(=O)c1cccc(Br)c1, NC(=O)C[N]S(=O)(=O)c1cccc(Br)c1 + [H], 102.2
trifluoromethyl: O=S(=O)(NCC(F)(F)F)c1cccc(Br)c1, O=S(=O)([N]CC(F)(F)F)c1cccc(Br)c1 + [H], 102.3
bromo: O=S(=O)(NCBr)c1cccc(Br)c1, O=S(=O)([N]CBr)c1cccc(Br)c1 + [H], 105.9
carboxy: O=C(O)CNS(=O)(=O)c1cccc(Br)c1, O=C(O)C[N]S(=O)(=O)c1cccc(Br)c1 + [H], 105.2
methylsulfonyl: CS(=O)(=O)CNS(=O)(=O)c1cccc(Br)c1, CS(=O)(=O)C[N]S(=O)(=O)c1cccc(Br)c1 + [H], 103.6
nitro: O=[N+]([O-])CNS(=O)(=O)c1cccc(Br)c1, O=[N+]([O-])C[N]S(=O)(=O)c1cccc(Br)c1 + [H], 107.4
hydroxymethyl: O=S(=O)(NCCO)c1cccc(Br)c1, O=S(=O)([N]CCO)c1cccc(Br)c1 + [H], 101.3
acetamido: CC(=O)NCNS(=O)(=O)c1cccc(Br)c1, CC(=O)NC[N]S(=O)(=O)c1cccc(Br)c1 + [H], 106.9
amino: NCNS(=O)(=O)c1cccc(Br)c1, NC[N]S(=O)(=O)c1cccc(Br)c1 + [H], 100.8
isopropyl: CC(C)CNS(=O)(=O)c1cccc(Br)c1, CC(C)C[N]S(=O)(=O)c1cccc(Br)c1 + [H], 101.0
methylthio: CSCNS(=O)(=O)c1cccc(Br)c1, CSC[N]S(=O)(=O)c1cccc(Br)c1 + [H], 101.3
H: CNS(=O)(=O)c1cccc(Br)c1, C[N]S(=O)(=O)c1cccc(Br)c1 + [H], 101.0
dimethylamino: CN(C)CNS(=O)(=O)c1cccc(Br)c1, CN(C)C[N]S(=O)(=O)c1cccc(Br)c1 + [H], 103.2
ethynyl: C#CCNS(=O)(=O)c1cccc(Br)c1, C#CC[N]S(=O)(=O)c1cccc(Br)c1 + [H], 103.0
ethyl: CCCNS(=O)(=O)c1cccc(Br)c1, CCC[N]S(=O)(=O)c1cccc(Br)c1 + [H], 102.8
tert-butyl: CC(C)(C)CNS(=O)(=O)c1cccc(Br)c1, CC(C)(C)C[N]S(=O)(=O)c1cccc(Br)c1 + [H], 100.6
cyano: N#CCNS(=O)(=O)c1cccc(Br)c1, N#CC[N]S(=O)(=O)c1cccc(Br)c1 + [H], 103.4
mercapto: O=S(=O)(NCS)c1cccc(Br)c1, O=S(=O)([N]CS)c1cccc(Br)c1 + [H], 100.4